Calculated deprotonation enthalpies of OB(O)C1CC1Oc1ccccc1 (gas phase, 298.15 K, ±0.6 kcal/mol):

ion formed,atom,deprotonation enthalpy (kcal/mol)
[O-]B(O)C1CC1Oc1ccccc1,O,351.8